## Electron affinities of radicals (calculated, isolated molecules, 298.15 K, ±0.5 kcal/mol)

| radical | anion | electron affinity (kcal/mol) |
| --- | --- | --- |
| [CH2]C(=O)Oc1cc(B(O)O)[nH]n1 | [CH2-]C(=O)Oc1cc(B(O)O)[nH]n1 | 50.1 |
| CC(=O)Oc1cc(B([O])O)[nH]n1 | CC(=O)Oc1cc(B([O-])O)[nH]n1 | 88.6 |
| CC(=O)OC1=N[N]C(B(O)O)=C1 | CC(=O)Oc1cc(B(O)O)[n-]n1 | 80.2 |
| [C]#Cc1cocc1OC | [C-]#Cc1cocc1OC | 72.5 |